# Conformers (computed, isolated molecules, atoms numbered as in the SMILES, hydrogens last, machine-learned potential, ±0.004 eV)

## CC#C[C@H](N)C(=O)NCCl

| conformer | shape | energy above the lowest (eV) |
| --- | --- | --- |
| 1 | C3-C4-N5-H15 157°; C3-C4-C6-O7 -85°; C4-C6-N8-C9 174°; C6-N8-C9-Cl10 -92° | 0.000 |
| 2 | C3-C4-N5-H15 77°; C3-C4-C6-O7 -42°; C4-C6-N8-C9 171°; C6-N8-C9-Cl10 -90° | 0.007 |
| 3 | C3-C4-N5-H15 75°; C3-C4-C6-O7 -33°; C4-C6-N8-C9 -175°; C6-N8-C9-Cl10 90°; hydrogen bond N8-H···N5 2.13 Å | 0.009 |
| 4 | C3-C4-N5-H15 74°; C3-C4-C6-O7 -32°; C4-C6-N8-C9 -175°; C6-N8-C9-Cl10 92°; hydrogen bond N8-H···N5 2.13 Å | 0.009 |
| 5 | C3-C4-N5-H15 -42°; C3-C4-C6-O7 -33°; C4-C6-N8-C9 -175°; C6-N8-C9-Cl10 91°; hydrogen bond N8-H···N5 2.13 Å | 0.010 |

## CC#C[C@H](N)C(=O)NCOC

| conformer | shape | energy above the lowest (eV) |
| --- | --- | --- |
| 1 | C3-C4-N5-H16 158°; C3-C4-C6-O7 -82°; C4-C6-N8-C9 -172°; C6-N8-C9-O10 98°; N8-C9-O10-C11 -68° | 0.000 |
| 2 | C3-C4-N5-H16 -166°; C3-C4-C6-O7 162°; C4-C6-N8-C9 -175°; C6-N8-C9-O10 103°; N8-C9-O10-C11 -71° | 0.009 |
| 3 | C3-C4-N5-H16 -51°; C3-C4-C6-O7 161°; C4-C6-N8-C9 -175°; C6-N8-C9-O10 103°; N8-C9-O10-C11 -70° | 0.009 |
| 4 | C3-C4-N5-H16 76°; C3-C4-C6-O7 -39°; C4-C6-N8-C9 179°; C6-N8-C9-O10 102°; N8-C9-O10-C11 -71°; hydrogen bond N8-H···N5 2.13 Å | 0.015 |
| 5 | C3-C4-N5-H16 157°; C3-C4-C6-O7 -82°; C4-C6-N8-C9 -179°; C6-N8-C9-O10 -101°; N8-C9-O10-C11 70° | 0.016 |

## CC#C[C@H](N)C(=O)NCc1ccco1

| conformer | shape | energy above the lowest (eV) |
| --- | --- | --- |
| 1 | C3-C4-N5-H19 -52°; C3-C4-C6-O7 163°; C4-C6-N8-C9 -173°; C6-N8-C9-C10 87°; N8-C9-C10-C11 -98° | 0.000 |
| 2 | C3-C4-N5-H19 160°; C3-C4-C6-O7 -81°; C4-C6-N8-C9 -169°; C6-N8-C9-C10 83°; N8-C9-C10-C11 -97° | 0.008 |
| 3 | C3-C4-N5-H19 76°; C3-C4-C6-O7 -44°; C4-C6-N8-C9 172°; C6-N8-C9-C10 -84°; N8-C9-C10-C11 96° | 0.009 |
| 4 | C3-C4-N5-H19 157°; C3-C4-C6-O7 -82°; C4-C6-N8-C9 177°; C6-N8-C9-C10 -91°; N8-C9-C10-C11 103° | 0.010 |

## CC#CCNC(=O)[C@H](N)C(=O)O

| conformer | shape | energy above the lowest (eV) |
| --- | --- | --- |
| 1 | C3-C4-N5-C6 156°; C4-N5-C6-O7 -1°; N5-C6-C8-N9 -3°; C6-C8-N9-H20 115°; C6-C8-C10-O11 139°; hydrogen bond N5-H···N9 2.15 Å; hydrogen bond N9-H···O11 2.14 Å; hydrogen bond O12-H···O7 1.74 Å | 0.000 |
| 2 | C3-C4-N5-C6 -178°; C4-N5-C6-O7 -2°; N5-C6-C8-N9 -2°; C6-C8-N9-H20 -128°; C6-C8-C10-O11 139°; hydrogen bond N9-H···O11 2.14 Å; hydrogen bond O12-H···O7 1.75 Å | 0.001 |
| 3 | C3-C4-N5-C6 -119°; C4-N5-C6-O7 -3°; N5-C6-C8-N9 -2°; C6-C8-N9-H20 -129°; C6-C8-C10-O11 139°; hydrogen bond N5-H···N9 2.13 Å; hydrogen bond N9-H···O11 2.13 Å; hydrogen bond O12-H···O7 1.74 Å | 0.005 |
| 4 | C3-C4-N5-C6 -166°; C4-N5-C6-O7 4°; N5-C6-C8-N9 172°; C6-C8-N9-H20 5°; C6-C8-C10-O11 -61°; hydrogen bond N5-H···O11 2.08 Å; hydrogen bond N9-H···O7 2.06 Å; hydrogen bond O12-H···N9 1.86 Å | 0.019 |
| 5 | C3-C4-N5-C6 147°; C4-N5-C6-O7 4°; N5-C6-C8-N9 170°; C6-C8-N9-H20 6°; C6-C8-C10-O11 -62°; hydrogen bond N5-H···O11 2.06 Å; hydrogen bond N9-H···O7 2.06 Å; hydrogen bond O12-H···N9 1.86 Å | 0.029 |

## CC#CCNC(=O)[C@H](N)C(C)(C)C

| conformer | shape | energy above the lowest (eV) |
| --- | --- | --- |
| 1 | C3-C4-N5-C6 -94°; C4-N5-C6-O7 -11°; N5-C6-C8-N9 21°; C6-C8-N9-H21 -178°; C6-C8-C10-C11 176° | 0.000 |
| 2 | C3-C4-N5-C6 -89°; C4-N5-C6-O7 -12°; N5-C6-C8-N9 22°; C6-C8-N9-H21 -179°; C6-C8-C10-C11 56° | 0.001 |
| 3 | C3-C4-N5-C6 -110°; C4-N5-C6-O7 -11°; N5-C6-C8-N9 21°; C6-C8-N9-H21 -178°; C6-C8-C10-C11 55° | 0.004 |
| 4 | C3-C4-N5-C6 -178°; C4-N5-C6-O7 -5°; N5-C6-C8-N9 21°; C6-C8-N9-H21 -178°; C6-C8-C10-C11 176° | 0.006 |
| 5 | C3-C4-N5-C6 -170°; C4-N5-C6-O7 -5°; N5-C6-C8-N9 22°; C6-C8-N9-H21 -178°; C6-C8-C10-C11 55° | 0.008 |

## CC#CCNC(=O)[C@H](N)C(C)=O

| conformer | shape | energy above the lowest (eV) |
| --- | --- | --- |
| 1 | C3-C4-N5-C6 -174°; C4-N5-C6-O7 1°; N5-C6-C8-N9 9°; C6-C8-N9-H20 120°; C6-C8-C10-C11 -65°; hydrogen bond N5-H···N9 2.13 Å; hydrogen bond N9-H···O12 2.08 Å | 0.000 |
| 2 | C3-C4-N5-C6 137°; C4-N5-C6-O7 3°; N5-C6-C8-N9 11°; C6-C8-N9-H20 113°; C6-C8-C10-C11 -61°; hydrogen bond N5-H···N9 2.11 Å; hydrogen bond N9-H···O12 2.07 Å | 0.001 |
| 3 | C3-C4-N5-C6 154°; C4-N5-C6-O7 3°; N5-C6-C8-N9 16°; C6-C8-N9-H20 101°; C6-C8-C10-C11 -48°; hydrogen bond N9-H···O12 2.08 Å | 0.004 |
| 4 | C3-C4-N5-C6 -145°; C4-N5-C6-O7 1°; N5-C6-C8-N9 18°; C6-C8-N9-H20 101°; C6-C8-C10-C11 -48°; hydrogen bond N5-H···N9 2.16 Å; hydrogen bond N9-H···O12 2.08 Å | 0.006 |
| 5 | C3-C4-N5-C6 -105°; C4-N5-C6-O7 -5°; N5-C6-C8-N9 16°; C6-C8-N9-H20 99°; C6-C8-C10-C11 -48°; hydrogen bond N5-H···N9 2.15 Å; hydrogen bond N9-H···O12 2.08 Å | 0.009 |